Tautomers, computed (gas phase, 298.15 K, ±1.2 to 3 kJ/mol):

tautomer A: tautomer B | ΔH (A to B) (kJ/mol) | ΔG (A to B) (kJ/mol)
- O=C(CO)CO: O=CC(O)CO | 10.6 | 12.1
- O=C(CO)CO: OC=C(O)CO | 36.5 | 37.2
- O=C(CO)C[SiH3]: OC=C(O)C[SiH3] | 47.8 | 47.3
- O=C(CO)C[SiH3]: O=CC(O)C[SiH3] | 25.0 | 25.5
- O=C(CO)C[SiH3]: OCC(O)=C[SiH3] | 48.8 | 48.7
- O=C(CO)Cc1ccc(C(F)(F)F)cc1: OCC(O)=Cc1ccc(C(F)(F)F)cc1 | 31.5 | 32.5
- O=C(CO)Cc1ccc(C(F)(F)F)cc1: O=CC(O)Cc1ccc(C(F)(F)F)cc1 | 12.9 | 14.6
- O=C(CO)Cc1ccc(C(F)(F)F)cc1: OC=C(O)Cc1ccc(C(F)(F)F)cc1 | 36.5 | 36.6
- O=C(COC(F)(F)F)Oc1ccccc1: OC(=COC(F)(F)F)Oc1ccccc1 | 91.2 | 91.9
- O=C(COC(F)(F)F)c1ccccc1: OC(=COC(F)(F)F)c1ccccc1 | 31.3 | 30.5
- O=C(COc1ccccc1)C(F)(F)F: OC(=COc1ccccc1)C(F)(F)F | 6.6 | 5.6